Calculated conformers (isolated molecules, atoms numbered as in the SMILES, hydrogens last, ±0.1 kcal/mol)

C#CCC/C(O)=C\C=O

conformer: shape | relative energy (kcal/mol)
1: C2-C3-C4-C5 67°; C3-C4-C5-O6 -68°; C4-C5-O6-H15 13°; C5-C7-C8-O9 -7° | 0.00
2: C2-C3-C4-C5 67°; C3-C4-C5-O6 74°; C4-C5-O6-H15 -177°; C5-C7-C8-O9 178° | 0.13
3: C2-C3-C4-C5 -178°; C3-C4-C5-O6 69°; C4-C5-O6-H15 -178°; C5-C7-C8-O9 180° | 0.64
4: C2-C3-C4-C5 -70°; C3-C4-C5-O6 62°; C4-C5-O6-H15 -11°; C5-C7-C8-O9 180° | 0.82
5: C2-C3-C4-C5 59°; C3-C4-C5-O6 -102°; C4-C5-O6-H15 177°; C5-C7-C8-O9 -5° | 0.93

C#CCC/C(O)=C/CC#N

1: C2-C3-C4-C5 68°; C3-C4-C5-O6 -64°; C4-C5-O6-H16 17°; C5-C7-C8-C9 127° | 0.00
2: C2-C3-C4-C5 68°; C3-C4-C5-O6 -64°; C4-C5-O6-H16 16°; C5-C7-C8-C9 -128° | 0.22
3: C2-C3-C4-C5 -179°; C3-C4-C5-O6 -62°; C4-C5-O6-H16 -180°; C5-C7-C8-C9 -2°; hydrogen bond O6-H···N10 2.22 Å | 1.38
4: C2-C3-C4-C5 69°; C3-C4-C5-O6 -179°; C4-C5-O6-H16 179°; C5-C7-C8-C9 2°; hydrogen bond O6-H···N10 2.22 Å | 2.35
5: C2-C3-C4-C5 -180°; C3-C4-C5-O6 180°; C4-C5-O6-H16 -2°; C5-C7-C8-C9 -120° | 2.43

C#CCC/C(O)=C\CC#N

1: C2-C3-C4-C5 -65°; C3-C4-C5-O6 -78°; C4-C5-O6-H16 174°; C5-C7-C8-C9 -121° | 0.00
2: C2-C3-C4-C5 -68°; C3-C4-C5-O6 -76°; C4-C5-O6-H16 176°; C5-C7-C8-C9 116° | 0.48
3: C2-C3-C4-C5 177°; C3-C4-C5-O6 -72°; C4-C5-O6-H16 176°; C5-C7-C8-C9 -117° | 1.37
4: C2-C3-C4-C5 -179°; C3-C4-C5-O6 68°; C4-C5-O6-H16 -180°; C5-C7-C8-C9 -116° | 1.47

C#CCC/C(O)=C/CO

1: C2-C3-C4-C5 180°; C3-C4-C5-O6 -61°; C4-C5-O6-H15 -169°; C5-C7-C8-O9 -39°; C7-C8-O9-H19 -62°; hydrogen bond O6-H···O9 1.90 Å | 0.00
2: C2-C3-C4-C5 -65°; C3-C4-C5-O6 -60°; C4-C5-O6-H15 -171°; C5-C7-C8-O9 -39°; C7-C8-O9-H19 -62°; hydrogen bond O6-H···O9 1.90 Å | 0.12
3: C2-C3-C4-C5 71°; C3-C4-C5-O6 177°; C4-C5-O6-H15 168°; C5-C7-C8-O9 41°; C7-C8-O9-H19 60°; hydrogen bond O6-H···O9 1.89 Å | 0.81
4: C2-C3-C4-C5 180°; C3-C4-C5-O6 -62°; C4-C5-O6-H15 179°; C5-C7-C8-O9 0°; C7-C8-O9-H19 180°; hydrogen bond O6-H···O9 1.81 Å | 0.93
5: C2-C3-C4-C5 -67°; C3-C4-C5-O6 -61°; C4-C5-O6-H15 -175°; C5-C7-C8-O9 -21°; C7-C8-O9-H19 167°; hydrogen bond O6-H···O9 1.82 Å | 0.94

C#CCC/C(O)=C\CO

1: C2-C3-C4-C5 -68°; C3-C4-C5-O6 -70°; C4-C5-O6-H15 176°; C5-C7-C8-O9 -102°; C7-C8-O9-H19 56° | 0.00
2: C2-C3-C4-C5 -67°; C3-C4-C5-O6 -74°; C4-C5-O6-H15 176°; C5-C7-C8-O9 118°; C7-C8-O9-H19 -51° | 1.64
3: C2-C3-C4-C5 -177°; C3-C4-C5-O6 71°; C4-C5-O6-H15 -177°; C5-C7-C8-O9 -114°; C7-C8-O9-H19 51° | 1.99
4: C2-C3-C4-C5 -68°; C3-C4-C5-O6 68°; C4-C5-O6-H15 -19°; C5-C7-C8-O9 -112°; C7-C8-O9-H19 45° | 2.65
5: C2-C3-C4-C5 -68°; C3-C4-C5-O6 -73°; C4-C5-O6-H15 177°; C5-C7-C8-O9 115°; C7-C8-O9-H19 170° | 2.71

C#CCC/C(O)=C/Cl

1: C2-C3-C4-C5 -65°; C3-C4-C5-O6 -63°; C4-C5-O6-H14 178° | 0.00
2: C2-C3-C4-C5 -180°; C3-C4-C5-O6 -62°; C4-C5-O6-H14 179° | 0.03
3: C2-C3-C4-C5 180°; C3-C4-C5-O6 179°; C4-C5-O6-H14 180° | 0.93
4: C2-C3-C4-C5 69°; C3-C4-C5-O6 178°; C4-C5-O6-H14 179° | 1.03
5: C2-C3-C4-C5 68°; C3-C4-C5-O6 -78°; C4-C5-O6-H14 178° | 2.35